Conformers, computed (gas phase, atoms numbered as in the SMILES, hydrogens last, from a machine-learned potential, ±0.1 kcal/mol)

**O=C(O)OCF**

conformer  shape                                                energy above the lowest (kcal/mol)
1          O1-C2-O3-H7 0°; O1-C2-O4-C5 4°; C2-O4-C5-F6 83°      0.00
2          O1-C2-O3-H7 0°; O1-C2-O4-C5 0°; C2-O4-C5-F6 180°     1.91
3          O1-C2-O3-H7 180°; O1-C2-O4-C5 0°; C2-O4-C5-F6 -179°  3.22
4          O1-C2-O3-H7 0°; O1-C2-O4-C5 180°; C2-O4-C5-F6 -180°  5.34

**O=C(O)OCO**

conformer  shape                                                                                                   energy above the lowest (kcal/mol)
1          O1-C2-O3-H7 -1°; O1-C2-O4-C5 -2°; C2-O4-C5-O6 67°; O4-C5-O6-H10 -74°; hydrogen bond O6-H···O1 2.22 Å    0.00
2          O1-C2-O3-H7 -180°; O1-C2-O4-C5 -1°; C2-O4-C5-O6 67°; O4-C5-O6-H10 -74°; hydrogen bond O6-H···O1 2.23 Å  1.11
3          O1-C2-O3-H7 0°; O1-C2-O4-C5 -1°; C2-O4-C5-O6 177°; O4-C5-O6-H10 70°                                     3.66
4          O1-C2-O3-H7 -1°; O1-C2-O4-C5 178°; C2-O4-C5-O6 71°; O4-C5-O6-H10 -77°                                   4.63
5          O1-C2-O3-H7 -179°; O1-C2-O4-C5 1°; C2-O4-C5-O6 -178°; O4-C5-O6-H10 73°                                  5.11

**O=C(O)OCOC(F)(F)F**

conformer  shape                                                                                      energy above the lowest (kcal/mol)
1          O1-C2-O3-H11 0°; O1-C2-O4-C5 4°; C2-O4-C5-O6 81°; O4-C5-O6-C7 85°; C5-O6-C7-F8 -180°       0.00
2          O1-C2-O3-H11 0°; O1-C2-O4-C5 0°; C2-O4-C5-O6 -179°; O4-C5-O6-C7 -92°; C5-O6-C7-F8 -65°     1.49
3          O1-C2-O3-H11 -180°; O1-C2-O4-C5 0°; C2-O4-C5-O6 180°; O4-C5-O6-C7 -90°; C5-O6-C7-F8 179°   2.77
4          O1-C2-O3-H11 0°; O1-C2-O4-C5 0°; C2-O4-C5-O6 -180°; O4-C5-O6-C7 179°; C5-O6-C7-F8 180°     3.37
5          O1-C2-O3-H11 -1°; O1-C2-O4-C5 176°; C2-O4-C5-O6 -74°; O4-C5-O6-C7 -84°; C5-O6-C7-F8 -178°  3.43

**O=C(O)OCS**

conformer  shape                                                                  energy above the lowest (kcal/mol)
1          O1-C2-O3-H7 0°; O1-C2-O4-C5 2°; C2-O4-C5-S6 77°; O4-C5-S6-H10 -80°     0.00
2          O1-C2-O3-H7 -179°; O1-C2-O4-C5 3°; C2-O4-C5-S6 77°; O4-C5-S6-H10 -79°  1.19
3          O1-C2-O3-H7 0°; O1-C2-O4-C5 -1°; C2-O4-C5-S6 174°; O4-C5-S6-H10 74°    2.38
4          O1-C2-O3-H7 -179°; O1-C2-O4-C5 0°; C2-O4-C5-S6 177°; O4-C5-S6-H10 76°  3.54
5          O1-C2-O3-H7 0°; O1-C2-O4-C5 -178°; C2-O4-C5-S6 79°; O4-C5-S6-H10 -83°  4.30

**O=C(O)OCc1ccc(C(F)(F)F)cc1**

conformer  shape                                                                                      energy above the lowest (kcal/mol)
1          O1-C2-O3-H16 0°; O1-C2-O4-C5 -3°; C2-O4-C5-C6 -82°; O4-C5-C6-C7 102°; C8-C9-C10-F11 -88°   0.00
2          O1-C2-O3-H16 0°; O1-C2-O4-C5 0°; C2-O4-C5-C6 -180°; O4-C5-C6-C7 138°; C8-C9-C10-F11 88°    0.86
3          O1-C2-O3-H16 0°; O1-C2-O4-C5 -1°; C2-O4-C5-C6 -180°; O4-C5-C6-C7 90°; C8-C9-C10-F11 151°   1.00
4          O1-C2-O3-H16 -180°; O1-C2-O4-C5 3°; C2-O4-C5-C6 87°; O4-C5-C6-C7 88°; C8-C9-C10-F11 85°    1.29
5          O1-C2-O3-H16 180°; O1-C2-O4-C5 0°; C2-O4-C5-C6 -180°; O4-C5-C6-C7 89°; C8-C9-C10-F11 152°  2.22

**O=C(O)OCc1ccco1**

conformer  shape                                                                     energy above the lowest (kcal/mol)
1          O1-C2-O3-H11 0°; O1-C2-O4-C5 3°; C2-O4-C5-C6 81°; O4-C5-C6-C7 -94°        0.00
2          O1-C2-O3-H11 -179°; O1-C2-O4-C5 4°; C2-O4-C5-C6 81°; O4-C5-C6-C7 -91°     1.06
3          O1-C2-O3-H11 0°; O1-C2-O4-C5 0°; C2-O4-C5-C6 -179°; O4-C5-C6-C7 0°        1.80
4          O1-C2-O3-H11 179°; O1-C2-O4-C5 -1°; C2-O4-C5-C6 -178°; O4-C5-C6-C7 -105°  1.88
5          O1-C2-O3-H11 0°; O1-C2-O4-C5 5°; C2-O4-C5-C6 79°; O4-C5-C6-C7 29°         1.98